# Enthalpies of isomers (calculated, isolated molecules, 298.15 K)

## C15H22N4O4S (±1.4 kJ/mol)

{"isomer": "CS[C@@H]1C[C@@H](C=O)C[C@@H](N)[C@@H](C(=O)Oc2c[nH]nn2)[C@H]2OCC[C@@H]21", "enthalpy_above_the_lowest_of_these_kj_per_mol": 0.0}
{"isomer": "CS[C@@H]1C[C@@H](C=O)C[C@H](N)[C@@H](C(=O)Oc2c[nH]nn2)[C@H]2OCC[C@@H]21", "enthalpy_above_the_lowest_of_these_kj_per_mol": 8.1}
{"isomer": "CS[C@@H]1C[C@@H](C=O)C[C@@H](N)[C@@H](C(=O)Oc2c[nH]nn2)[C@H]2OCC[C@H]21", "enthalpy_above_the_lowest_of_these_kj_per_mol": 10.0}
{"isomer": "CS[C@@H]1C[C@@H](C=O)C[C@@H](N)[C@H](C(=O)Oc2c[nH]nn2)[C@@H]2OCC[C@@H]21", "enthalpy_above_the_lowest_of_these_kj_per_mol": 17.2}

## C9H10O3S2 (±1 kJ/mol)

{"isomer": "C[S@@](=O)[C@H]1COC(=O)[C@@H]1c1cccs1", "enthalpy_above_the_lowest_of_these_kj_per_mol": 0.0}
{"isomer": "C[S@@](=O)[C@@H]1COC(=O)[C@H]1c1cccs1", "enthalpy_above_the_lowest_of_these_kj_per_mol": 4.6}
{"isomer": "C[S@@](=O)[C@@H]1COC(=O)[C@@H]1c1cccs1", "enthalpy_above_the_lowest_of_these_kj_per_mol": 6.4}
{"isomer": "C[S@@](=O)[C@H]1COC(=O)[C@H]1c1cccs1", "enthalpy_above_the_lowest_of_these_kj_per_mol": 7.8}

## C16H27N5O2S (±4 kJ/mol)

{"isomer": "CC[C@@]12CCCCN[C@@]1([C@@H](C)NS(=O)(=O)c1ncccn1)CCN2", "enthalpy_above_the_lowest_of_these_kj_per_mol": 0.0}
{"isomer": "C[C@@]12[C@@H](O)CN(CS)[C@]1(NCCc1ccccn1)CCO[C@@H]2NN", "enthalpy_above_the_lowest_of_these_kj_per_mol": 44.0}
{"isomer": "CC(C)ONc1nnc(NC(=O)[C@@H]2C[C@@H]3CCCNCC[C@H]3C2)s1", "enthalpy_above_the_lowest_of_these_kj_per_mol": 73.9}
{"isomer": "COC[C@@H](CC[C@@H]1CS[C@H]2CCC[C@@]12/C=N/O)c1ncn(CN)n1", "enthalpy_above_the_lowest_of_these_kj_per_mol": 84.5}